Electron affinities of radicals, computed (gas phase, 298.15 K, machine-learned potential, ±1.9 kJ/mol)

radical,anion,electron affinity (kJ/mol)
[CH2]C(=O)c1nnco1,[CH2-]C(=O)c1nnco1,240.0